Relaxed molecules, calculated positions (Å). Atoms in the order of the SMILES, hydrogens last

FC(F)(F)O[C@H]1CCC=C1[C@H]1CO1:

Bonds of each atom but hydrogen, with their lengths:
F1: C2 1.342
C2: F1 1.342, F3 1.322, F4 1.341, O5 1.335
F3: C2 1.322
F4: C2 1.341
O5: C2 1.335, C6 1.462
C6: O5 1.462, C7 1.528, C10 1.504, H14 1.088
C7: C6 1.528, C8 1.536, H15 1.087, H16 1.090
C8: C7 1.536, C9 1.501, H17 1.092, H18 1.088
C9: C8 1.501, C10 1.338, H19 1.081
C10: C6 1.504, C9 1.338, C11 1.470
C11: C10 1.470, C12 1.466, O13 1.438, H20 1.084
C12: C11 1.466, O13 1.429, H21 1.082, H22 1.080
O13: C11 1.438, C12 1.429

Double bond: C9=C10

F1: at (-0.045, -1.793, 2.396)
C2: at (0.160, -2.261, 1.155)
F3: at (-0.561, -3.359, 1.009)
F4: at (1.456, -2.599, 1.095)
O5: at (-0.200, -1.388, 0.212)
C6: at (0.565, -0.142, 0.184)
C7: at (1.707, -0.223, -0.828)
C8: at (1.105, 0.271, -2.152)
C9: at (-0.049, 1.112, -1.688)
C10: at (-0.345, 0.904, -0.400)
C11: at (-1.411, 1.571, 0.362)
C12: at (-2.043, 0.964, 1.537)
O13: at (-1.061, 1.991, 1.692)
H14: at (0.885, 0.082, 1.200)
H15: at (2.132, -1.222, -0.879)
H16: at (2.489, 0.465, -0.506)
H17: at (0.752, -0.555, -2.773)
H18: at (1.820, 0.837, -2.746)
H19: at (-0.588, 1.793, -2.332)
H20: at (-1.982, 2.308, -0.192)
H21: at (-3.052, 1.259, 1.794)
H22: at (-1.734, -0.019, 1.860)

O/C(=C/Oc1ccccc1)COC(F)(F)F:

Bonds of each atom but hydrogen, with their lengths:
O1: C2 1.367, H17 0.962
C2: O1 1.367, C3 1.331, C11 1.489
C3: C2 1.331, O4 1.373, H18 1.082
O4: C3 1.373, C5 1.376
C5: O4 1.376, C6 1.391, C10 1.389
C6: C5 1.391, C7 1.387, H19 1.081
C7: C6 1.387, C8 1.393, H20 1.080
C8: C7 1.393, C9 1.388, H21 1.080
C9: C8 1.388, C10 1.393, H22 1.082
C10: C5 1.389, C9 1.393, H23 1.081
C11: C2 1.489, O12 1.448, H24 1.090, H25 1.086
O12: C11 1.448, C13 1.341
C13: O12 1.341, F14 1.321, F15 1.334, F16 1.337
F14: C13 1.321
F15: C13 1.334
F16: C13 1.337

Double bond: C2=C3
Aromatic bonds: C5:C6, C5:C10, C6:C7, C7:C8, C8:C9, C9:C10

O1: at (0.177, 3.289, -0.238)
C2: at (0.438, 1.988, 0.089)
C3: at (0.558, 1.079, -0.876)
O4: at (1.016, -0.181, -0.580)
C5: at (0.350, -1.229, -1.173)
C6: at (1.034, -2.439, -1.222)
C7: at (0.417, -3.547, -1.783)
C8: at (-0.874, -3.452, -2.298)
C9: at (-1.545, -2.238, -2.239)
C10: at (-0.941, -1.118, -1.673)
C11: at (0.678, 1.697, 1.529)
O12: at (-0.421, 2.315, 2.241)
C13: at (-0.256, 2.397, 3.569)
F14: at (-1.348, 2.926, 4.090)
F15: at (-0.050, 1.204, 4.130)
F16: at (0.784, 3.167, 3.907)
H17: at (-0.321, 3.678, 0.487)
H18: at (0.396, 1.315, -1.919)
H19: at (2.037, -2.491, -0.823)
H20: at (0.948, -4.487, -1.823)
H21: at (-1.350, -4.316, -2.737)
H22: at (-2.550, -2.155, -2.630)
H23: at (-1.474, -0.180, -1.607)
H24: at (1.610, 2.149, 1.868)
H25: at (0.686, 0.627, 1.713)

C=CC[C@H](C=C)O/C=C\c1ccccc1:

Bonds of each atom but hydrogen, with their lengths:
C1: C2 1.332, H16 1.083, H17 1.080
C2: C1 1.332, C3 1.497, H18 1.083
C3: C2 1.497, C4 1.522, H19 1.094, H20 1.090
C4: C3 1.522, C5 1.496, O7 1.434, H21 1.095
C5: C4 1.496, C6 1.331, H22 1.085
C6: C5 1.331, H23 1.081, H24 1.082
O7: C4 1.434, C8 1.357
C8: O7 1.357, C9 1.340, H25 1.084
C9: C8 1.340, C10 1.462, H26 1.082
C10: C9 1.462, C11 1.403, C15 1.401
C11: C10 1.403, C12 1.389, H27 1.077
C12: C11 1.389, C13 1.390, H28 1.082
C13: C12 1.390, C14 1.391, H29 1.081
C14: C13 1.391, C15 1.388, H30 1.081
C15: C10 1.401, C14 1.388, H31 1.082

Double bonds: C1=C2, C5=C6, C8=C9
Aromatic bonds: C10:C11, C10:C15, C11:C12, C12:C13, C13:C14, C14:C15

C1: at (-3.593, 2.148, 1.281)
C2: at (-2.574, 1.316, 1.074)
C3: at (-2.726, -0.059, 0.502)
C4: at (-1.932, -0.246, -0.783)
C5: at (-2.143, -1.598, -1.387)
C6: at (-2.691, -1.791, -2.584)
O7: at (-0.555, -0.073, -0.421)
C8: at (0.295, 0.081, -1.468)
C9: at (1.627, 0.159, -1.342)
C10: at (2.451, 0.072, -0.138)
C11: at (1.935, -0.093, 1.156)
C12: at (2.787, -0.176, 2.250)
C13: at (4.165, -0.098, 2.085)
C14: at (4.691, 0.067, 0.808)
C15: at (3.842, 0.151, -0.287)
H16: at (-4.611, 1.858, 1.052)
H17: at (-3.439, 3.135, 1.691)
H18: at (-1.565, 1.631, 1.311)
H19: at (-2.374, -0.809, 1.217)
H20: at (-3.776, -0.266, 0.295)
H21: at (-2.208, 0.531, -1.504)
H22: at (-1.823, -2.439, -0.781)
H23: at (-2.845, -2.784, -2.982)
H24: at (-3.006, -0.956, -3.196)
H25: at (-0.171, 0.149, -2.444)
H26: at (2.159, 0.301, -2.273)
H27: at (0.869, -0.155, 1.299)
H28: at (2.369, -0.301, 3.240)
H29: at (4.823, -0.164, 2.940)
H30: at (5.761, 0.131, 0.665)
H31: at (4.258, 0.279, -1.278)

O=C(O)Cc1cccnc1-c1ccc(Cl)cc1:

Bonds of each atom but hydrogen, with their lengths:
O1: C2 1.203
C2: O1 1.203, O3 1.348, C4 1.507
O3: C2 1.348, H18 0.966
C4: C2 1.507, C5 1.501, H19 1.091, H20 1.090
C5: C4 1.501, C6 1.392, C10 1.402
C6: C5 1.392, C7 1.384, H21 1.083
C7: C6 1.384, C8 1.389, H22 1.079
C8: C7 1.389, N9 1.331, H23 1.083
N9: C8 1.331, C10 1.341
C10: C5 1.402, N9 1.341, C11 1.485
C11: C10 1.485, C12 1.395, C17 1.395
C12: C11 1.395, C13 1.388, H24 1.081
C13: C12 1.388, C14 1.389, H25 1.080
C14: C13 1.389, Cl15 1.731, C16 1.387
Cl15: C14 1.731
C16: C14 1.387, C17 1.390, H26 1.081
C17: C11 1.395, C16 1.390, H27 1.082

Double bond: O1=C2
Aromatic bonds: C5:C6, C5:C10, C6:C7, C7:C8, C8:N9, N9:C10, C11:C12, C11:C17, C12:C13, C13:C14, C14:C16, C16:C17

O1: at (-1.530, -1.420, 2.203)
C2: at (-2.083, -0.469, 1.717)
O3: at (-3.425, -0.359, 1.651)
C4: at (-1.416, 0.733, 1.099)
C5: at (0.073, 0.767, 1.285)
C6: at (0.600, 1.257, 2.476)
C7: at (1.971, 1.361, 2.635)
C8: at (2.780, 0.993, 1.567)
N9: at (2.305, 0.518, 0.418)
C10: at (0.978, 0.380, 0.286)
C11: at (0.534, -0.190, -1.011)
C12: at (1.005, 0.361, -2.203)
C13: at (0.619, -0.164, -3.428)
C14: at (-0.230, -1.263, -3.456)
Cl15: at (-0.708, -1.926, -4.982)
C16: at (-0.692, -1.843, -2.284)
C17: at (-0.309, -1.300, -1.063)
H18: at (-3.785, -1.166, 2.042)
H19: at (-1.689, 0.741, 0.043)
H20: at (-1.873, 1.619, 1.540)
H21: at (-0.068, 1.565, 3.271)
H22: at (2.406, 1.733, 3.550)
H23: at (3.857, 1.083, 1.634)
H24: at (1.682, 1.203, -2.163)
H25: at (0.972, 0.267, -4.353)
H26: at (-1.332, -2.713, -2.328)
H27: at (-0.639, -1.767, -0.145)

C[Si](C)(C)[C@H](C#N)CN:

Bonds of each atom but hydrogen, with their lengths:
C1: Si2 1.866, H10 1.091, H11 1.091, H12 1.092
Si2: C1 1.866, C3 1.858, C4 1.864, C5 1.918
C3: Si2 1.858, H13 1.092, H14 1.091, H15 1.088
C4: Si2 1.864, H16 1.090, H17 1.091, H18 1.090
C5: Si2 1.918, C6 1.457, C8 1.533, H19 1.094
C6: C5 1.457, N7 1.158
N7: C6 1.158
C8: C5 1.533, N9 1.458, H20 1.095, H21 1.090
N9: C8 1.458, H22 1.013, H23 1.012

Triple bond: C6#N7

C1: at (0.527, -1.987, -1.490)
Si2: at (0.569, -0.504, -0.358)
C3: at (1.302, 0.952, -1.249)
C4: at (1.502, -0.895, 1.208)
C5: at (-1.257, -0.179, 0.132)
C6: at (-1.945, 0.465, -0.979)
N7: at (-2.440, 1.026, -1.863)
C8: at (-1.425, 0.647, 1.412)
N9: at (-0.724, 1.919, 1.279)
H10: at (0.122, -2.866, -0.987)
H11: at (1.529, -2.236, -1.841)
H12: at (-0.091, -1.788, -2.368)
H13: at (2.278, 0.689, -1.662)
H14: at (0.664, 1.265, -2.077)
H15: at (1.426, 1.796, -0.573)
H16: at (2.527, -1.184, 0.974)
H17: at (1.044, -1.718, 1.758)
H18: at (1.538, -0.022, 1.860)
H19: at (-1.720, -1.159, 0.281)
H20: at (-2.492, 0.755, 1.635)
H21: at (-0.972, 0.095, 2.235)
H22: at (-1.147, 2.471, 0.542)
H23: at (-0.812, 2.459, 2.130)

CCCC(=N)c1ccc(C)cc1:

Bonds of each atom but hydrogen, with their lengths:
C1: C2 1.522, H13 1.091, H14 1.089, H15 1.090
C2: C1 1.522, C3 1.519, H16 1.092, H17 1.092
C3: C2 1.519, C4 1.512, H18 1.094, H19 1.095
C4: C3 1.512, N5 1.278, C6 1.489
N5: C4 1.278, H20 1.018
C6: C4 1.489, C7 1.400, C12 1.393
C7: C6 1.400, C8 1.384, H21 1.080
C8: C7 1.384, C9 1.399, H22 1.083
C9: C8 1.399, C10 1.502, C11 1.390
C10: C9 1.502, H23 1.089, H24 1.090, H25 1.089
C11: C9 1.390, C12 1.392, H26 1.083
C12: C6 1.393, C11 1.392, H27 1.080

Double bond: C4=N5
Aromatic bonds: C6:C7, C6:C12, C7:C8, C8:C9, C9:C11, C11:C12

C1: at (-4.301, -1.073, 0.508)
C2: at (-3.309, -0.641, -0.563)
C3: at (-1.920, -0.430, 0.015)
C4: at (-0.862, 0.008, -0.973)
N5: at (-1.070, 0.212, -2.217)
C6: at (0.517, 0.214, -0.451)
C7: at (1.535, 0.610, -1.326)
C8: at (2.825, 0.807, -0.865)
C9: at (3.149, 0.618, 0.483)
C10: at (4.557, 0.814, 0.967)
C11: at (2.135, 0.229, 1.350)
C12: at (0.836, 0.028, 0.892)
H13: at (-3.985, -2.006, 0.977)
H14: at (-5.293, -1.228, 0.087)
H15: at (-4.382, -0.318, 1.290)
H16: at (-3.658, 0.283, -1.029)
H17: at (-3.269, -1.398, -1.349)
H18: at (-1.582, -1.354, 0.494)
H19: at (-1.970, 0.315, 0.816)
H20: at (-2.045, 0.037, -2.451)
H21: at (1.289, 0.757, -2.367)
H22: at (3.598, 1.116, -1.557)
H23: at (4.594, 0.864, 2.054)
H24: at (5.195, -0.010, 0.647)
H25: at (4.984, 1.733, 0.568)
H26: at (2.358, 0.081, 2.399)
H27: at (0.077, -0.272, 1.600)

NN1C=CNC=C1:

Bonds of each atom but hydrogen, with their lengths:
N1: N2 1.436, H8 1.011, H9 1.019
N2: N1 1.436, C3 1.421, C7 1.426
C3: N2 1.421, C4 1.337, H10 1.077
C4: C3 1.337, N5 1.402, H11 1.078
N5: C4 1.402, C6 1.396, H12 1.005
C6: N5 1.396, C7 1.337, H13 1.079
C7: N2 1.426, C6 1.337, H14 1.079

Double bonds: C3=C4, C6=C7

N1: at (0.219, 0.637, 2.056)
N2: at (0.270, 0.896, 0.644)
C3: at (1.307, 0.113, 0.068)
C4: at (1.099, -0.808, -0.878)
N5: at (-0.184, -1.116, -1.353)
C6: at (-1.188, -0.236, -0.944)
C7: at (-0.983, 0.695, -0.006)
H8: at (-0.222, 1.436, 2.492)
H9: at (-0.370, -0.177, 2.226)
H10: at (2.294, 0.309, 0.452)
H11: at (1.917, -1.358, -1.314)
H12: at (-0.233, -1.414, -2.312)
H13: at (-2.146, -0.337, -1.430)
H14: at (-1.777, 1.360, 0.296)

Nc1ccc(C2COOC2)cc1:

Bonds of each atom but hydrogen, with their lengths:
N1: C2 1.397, H13 1.006, H14 1.007
C2: N1 1.397, C3 1.394, C12 1.398
C3: C2 1.394, C4 1.390, H15 1.082
C4: C3 1.390, C5 1.392, H16 1.082
C5: C4 1.392, C6 1.504, C11 1.397
C6: C5 1.504, C7 1.540, C10 1.541, H17 1.089
C7: C6 1.540, O8 1.422, H18 1.087, H19 1.091
O8: C7 1.422, O9 1.456
O9: O8 1.456, C10 1.420
C10: C6 1.541, O9 1.420, H20 1.091, H21 1.088
C11: C5 1.397, C12 1.387, H22 1.083
C12: C2 1.398, C11 1.387, H23 1.082

Aromatic bonds: C2:C3, C2:C12, C3:C4, C4:C5, C5:C11, C11:C12

N1: at (-2.381, -3.091, 0.749)
C2: at (-1.459, -2.079, 0.472)
C3: at (-0.280, -2.356, -0.218)
C4: at (0.603, -1.333, -0.542)
C5: at (0.341, -0.011, -0.193)
C6: at (1.306, 1.091, -0.535)
C7: at (1.714, 1.980, 0.655)
O8: at (1.011, 3.202, 0.471)
O9: at (1.158, 3.406, -0.963)
C10: at (0.708, 2.159, -1.471)
C11: at (-0.845, 0.260, 0.494)
C12: at (-1.732, -0.754, 0.823)
H13: at (-1.977, -4.010, 0.818)
H14: at (-2.980, -2.898, 1.535)
H15: at (-0.054, -3.375, -0.504)
H16: at (1.516, -1.571, -1.071)
H17: at (2.198, 0.655, -0.982)
H18: at (1.392, 1.584, 1.615)
H19: at (2.788, 2.170, 0.659)
H20: at (-0.382, 2.118, -1.458)
H21: at (1.077, 2.097, -2.493)
H22: at (-1.077, 1.278, 0.781)
H23: at (-2.645, -0.520, 1.354)